Conformers (calculated, isolated molecules, atoms numbered as in the SMILES, hydrogens last, machine-learned potential, ±0.1 kcal/mol):

C[Si](C)(C)[C@]1(S)CC[C@@H]([N+](=O)[O-])CN1

| conformer | shape | ΔE (kcal/mol) |
| --- | --- | --- |
| 1 | C1-Si2-C5-S6 -171°; Si2-C5-S6-H24 64°; C8-C9-N10-O11 -133°; Si2 on C5 equatorial; S6 on C5 axial; N10 on C9 equatorial | 0.00 |
| 2 | C1-Si2-C5-S6 66°; Si2-C5-S6-H24 -83°; C8-C9-N10-O11 -126°; Si2 on C5 equatorial; S6 on C5 axial; N10 on C9 equatorial | 1.45 |
| 3 | C1-Si2-C5-S6 -68°; Si2-C5-S6-H24 -169°; C8-C9-N10-O11 -151° | 2.64 |
| 4 | C1-Si2-C5-S6 -172°; Si2-C5-S6-H24 63°; C8-C9-N10-O11 83° | 3.14 |
| 5 | C1-Si2-C5-S6 58°; Si2-C5-S6-H24 -82°; C8-C9-N10-O11 25° | 4.89 |

NNc1nncs1

| conformer | shape | ΔE (kcal/mol) |
| --- | --- | --- |
| 1 | H8-N1-N2-C3 -85°; N1-N2-C3-N4 13° | 0.00 |
| 2 | H8-N1-N2-C3 -146°; N1-N2-C3-N4 -157° | 0.58 |
| 3 | H8-N1-N2-C3 -84°; N1-N2-C3-N4 -155° | 1.23 |